# Calculated proton affinities (isolated molecules, 298.15 K, ±0.5 kcal/mol)

## C=CC(C)O

ion formed: atom; proton affinity (kcal/mol)
C=CC(C)[OH2+]: O; 190.8

## C#Cc1cnncn1

C#Cc1cn[nH+]cn1: N; 209.9
C#Cc1c[nH+]ncn1: N; 205.8
C#Cc1cnnc[nH+]1: N; 200.0

## CCNC(=O)COC

CCNC(=[OH+])COC: O; 216.6

## OCCCCCC(F)F

[OH2+]CCCCCC(F)F: O; 198.1

## O=CC1CCC(Br)C1

[OH+]=CC1CCC(Br)C1: O; 197.5

## CCN=CCC(=O)OC

CC[NH+]=CCC(=O)OC: N; 230.9

## N#CC1CC(S)CO1

[NH+]#CC1CC(S)CO1: N; 191.4
N#CC1CC([SH2+])CO1: S; 184.8
N#CC1CC(S)C[OH+]1: O; 180.1